Electron affinities of radicals (calculated, gas phase, 298.15 K, ±0.5 kcal/mol)

radical,anion,electron affinity (kcal/mol)
c1cnc2c(c1)[N]CO2,c1cnc2c(c1)[N-]CO2,40.9